Conformers (computed, isolated molecules, atoms numbered as in the SMILES, hydrogens last, ±0.4 kJ/mol)

CS(=O)(=O)CC(=O)CO:

conformer	shape	energy above the lowest (kJ/mol)
1	C1-S2-C5-C6 69°; S2-C5-C6-O7 -93°; C5-C6-C8-O9 -4°; C6-C8-O9-H17 -68°; hydrogen bond O9-H···O4 2.03 Å	0.0
2	C1-S2-C5-C6 68°; S2-C5-C6-O7 -82°; C5-C6-C8-O9 -179°; C6-C8-O9-H17 1°; hydrogen bond O9-H···O7 2.07 Å	3.7
3	C1-S2-C5-C6 -177°; S2-C5-C6-O7 110°; C5-C6-C8-O9 -19°; C6-C8-O9-H17 78°; hydrogen bond O9-H···O4 1.96 Å	10.2

C[S@](=O)[C@@H](O)C(=O)CC(F)(F)F:

conformer	shape	energy above the lowest (kJ/mol)
1	C1-S2-C4-O5 -72°; S2-C4-O5-H17 114°; S2-C4-C6-O7 -110°; C4-C6-C8-C9 -167°; C6-C8-C9-F10 177°; hydrogen bond O5-H···O7 1.99 Å	0.0
2	C1-S2-C4-O5 -68°; S2-C4-O5-H17 113°; S2-C4-C6-O7 -108°; C4-C6-C8-C9 79°; C6-C8-C9-F10 -63°; hydrogen bond O5-H···O7 2.00 Å	0.9
3	C1-S2-C4-O5 78°; S2-C4-O5-H17 25°; S2-C4-C6-O7 82°; C4-C6-C8-C9 176°; C6-C8-C9-F10 62°; hydrogen bond O5-H···O3 1.88 Å	4.4
4	C1-S2-C4-O5 149°; S2-C4-O5-H17 -37°; S2-C4-C6-O7 76°; C4-C6-C8-C9 174°; C6-C8-C9-F10 -179°; hydrogen bond O5-H···O3 2.02 Å	4.9

C[S@](=O)[C@@H](O)C(=O)CCC#N:

conformer	shape	energy above the lowest (kJ/mol)
1	C1-S2-C4-O5 -72°; S2-C4-O5-H16 114°; S2-C4-C6-O7 -110°; C4-C6-C8-C9 -167°; C6-C8-C9-C10 66°; hydrogen bond O5-H···O7 2.00 Å	0.0
2	C1-S2-C4-O5 76°; S2-C4-O5-H16 28°; S2-C4-C6-O7 78°; C4-C6-C8-C9 176°; C6-C8-C9-C10 180°; hydrogen bond O5-H···O3 1.91 Å	5.8
3	C1-S2-C4-O5 77°; S2-C4-O5-H16 27°; S2-C4-C6-O7 71°; C4-C6-C8-C9 -176°; C6-C8-C9-C10 71°; hydrogen bond O5-H···O3 1.89 Å	7.7
4	C1-S2-C4-O5 80°; S2-C4-O5-H16 23°; S2-C4-C6-O7 89°; C4-C6-C8-C9 169°; C6-C8-C9-C10 -69°; hydrogen bond O5-H···O3 1.85 Å	8.2
5	C1-S2-C4-O5 -55°; S2-C4-O5-H16 105°; S2-C4-C6-O7 -103°; C4-C6-C8-C9 -136°; C6-C8-C9-C10 -172°; hydrogen bond O5-H···O7 2.05 Å	8.8

C[S@](=O)[C@H](O)C(=O)CCC(=O)O:

conformer	shape	energy above the lowest (kJ/mol)
1	C1-S2-C4-O5 -62°; S2-C4-O5-H17 -113°; S2-C4-C6-O7 114°; C4-C6-C8-C9 -142°; C6-C8-C9-C10 63°; hydrogen bond O5-H···O7 1.97 Å	0.0
2	C1-S2-C4-O5 -65°; S2-C4-O5-H17 -103°; S2-C4-C6-O7 103°; C4-C6-C8-C9 166°; C6-C8-C9-C10 165°; hydrogen bond O5-H···O7 1.99 Å	5.6
3	C1-S2-C4-O5 -63°; S2-C4-O5-H17 -106°; S2-C4-C6-O7 107°; C4-C6-C8-C9 176°; C6-C8-C9-C10 62°; hydrogen bond O5-H···O7 1.98 Å	7.2
4	C1-S2-C4-O5 74°; S2-C4-O5-H17 32°; S2-C4-C6-O7 -60°; C4-C6-C8-C9 178°; C6-C8-C9-C10 173°; hydrogen bond O5-H···O3 1.96 Å	9.2
5	C1-S2-C4-O5 -62°; S2-C4-O5-H17 -112°; S2-C4-C6-O7 114°; C4-C6-C8-C9 -146°; C6-C8-C9-C10 69°; hydrogen bond O5-H···O7 1.97 Å	9.8